Computed enthalpies of isomers (isolated molecules, 298.15 K)

**C15H24N2O3 (±0.013 eV)**

isomer	relative enthalpy (eV)
CC(C)OC(=O)[C@]12CCC[C@H]1N[C@H]1CCC[C@]12C(N)=O	0.000
CC(C)OC(=O)[C@]12CCC[C@H]1N[C@@H]1CCC[C@]12C(N)=O	0.292
CC(C)OC(=O)[C@]12CCC[C@H]1N[C@H]1CCC[C@@]12C(N)=O	0.357
CC(C)OC(=O)[C@]12CCC[C@@H]1N[C@@H]1CCC[C@]12C(N)=O	1.396

**C18H29N3O2 (±0.04 eV)**

isomer	relative enthalpy (eV)
CO[C@H]([C@H](N)Nc1ccc(CCO)cn1)[C@@]12CCC[C@@H]1CCC2	0.000
CC(=O)/C(=C/[C@H]1CCC[C@@H](C(C)(C)C)C1)N[C@H]1ONC[C@@H]1C#N	1.638
C(=C\[C@H]1CNC[C@@H]2CCCCCC[C@H]2C1)/CCOc1nnco1	1.847
CN(C)[C@]1(NO)CC[C@H]2CC[C@H]2[C@@H]1C(=O)[C@@H]1CC[C@@H](C#N)CC1	2.236